# Enthalpies of isomers, calculated (isolated molecules, 298.15 K)

## C17H13F (±0.8 kcal/mol)

{"isomer": "C#CC/C=C/c1cccc(-c2ccc(F)cc2)c1", "relative_enthalpy_kcal_per_mol": 56.9}
{"isomer": "Fc1ccc2cccc(Cc3ccccc3)c2c1", "relative_enthalpy_kcal_per_mol": 0.0}
{"isomer": "Fc1cccc2ccc(Cc3ccccc3)cc12", "relative_enthalpy_kcal_per_mol": 0.0}

## C10H19NO3 (±0.2 kcal/mol)

{"isomer": "COC(=O)[C@@H]1CC[C@H](CN)[C@H](OC)C1", "relative_enthalpy_kcal_per_mol": 1.6}
{"isomer": "COC(=O)[C@@H]1CC[C@@H](CN)[C@@H](OC)C1", "relative_enthalpy_kcal_per_mol": 0.0}
{"isomer": "COC(=O)[C@@H]1CC[C@H](CN)[C@@H](OC)C1", "relative_enthalpy_kcal_per_mol": 0.3}
{"isomer": "COC(=O)[C@@H]1CC[C@@H](CN)[C@H](OC)C1", "relative_enthalpy_kcal_per_mol": 0.4}